# Conformers (calculated, gas phase, atoms numbered as in the SMILES, hydrogens last, from a machine-learned potential, ±0.1 kcal/mol)

## FC(F)(F)CO/C=C/c1ccc(Cl)cc1

| conformer | shape | relative energy (kcal/mol) |
| --- | --- | --- |
| 1 | F1-C2-C5-O6 61°; C2-C5-O6-C7 178°; C5-O6-C7-C8 2°; C7-C8-C9-C10 23° | 0.00 |
| 2 | F1-C2-C5-O6 59°; C2-C5-O6-C7 85°; C5-O6-C7-C8 -175°; C7-C8-C9-C10 -23° | 1.17 |
| 3 | F1-C2-C5-O6 179°; C2-C5-O6-C7 85°; C5-O6-C7-C8 -161°; C7-C8-C9-C10 25° | 1.23 |
| 4 | F1-C2-C5-O6 -62°; C2-C5-O6-C7 96°; C5-O6-C7-C8 -11°; C7-C8-C9-C10 -27° | 1.26 |

## FC(F)(F)CO/C=C\c1ccc(Cl)cc1

| conformer | shape | relative energy (kcal/mol) |
| --- | --- | --- |
| 1 | F1-C2-C5-O6 -62°; C2-C5-O6-C7 88°; C5-O6-C7-C8 -174°; C7-C8-C9-C10 -177° | 0.00 |
| 2 | F1-C2-C5-O6 -59°; C2-C5-O6-C7 -89°; C5-O6-C7-C8 170°; C7-C8-C9-C10 177° | 0.01 |
| 3 | F1-C2-C5-O6 -59°; C2-C5-O6-C7 -89°; C5-O6-C7-C8 166°; C7-C8-C9-C10 1° | 0.04 |

## FC(F)(F)CO/C=C/c1cccs1

| conformer | shape | relative energy (kcal/mol) |
| --- | --- | --- |
| 1 | F1-C2-C5-O6 -61°; C2-C5-O6-C7 -180°; C5-O6-C7-C8 -1°; C7-C8-C9-C10 -180° | 0.00 |
| 2 | F1-C2-C5-O6 61°; C2-C5-O6-C7 -179°; C5-O6-C7-C8 0°; C7-C8-C9-C10 -1° | 1.00 |
| 3 | F1-C2-C5-O6 -63°; C2-C5-O6-C7 83°; C5-O6-C7-C8 -167°; C7-C8-C9-C10 -177° | 1.06 |
| 4 | F1-C2-C5-O6 64°; C2-C5-O6-C7 -95°; C5-O6-C7-C8 9°; C7-C8-C9-C10 -173° | 1.38 |

## FC(F)(F)CO/C=C\c1cccs1

| conformer | shape | relative energy (kcal/mol) |
| --- | --- | --- |
| 1 | F1-C2-C5-O6 -58°; C2-C5-O6-C7 -87°; C5-O6-C7-C8 172°; C7-C8-C9-C10 179° | 0.00 |
| 2 | F1-C2-C5-O6 -63°; C2-C5-O6-C7 87°; C5-O6-C7-C8 -171°; C7-C8-C9-C10 0° | 0.68 |
| 3 | F1-C2-C5-O6 -59°; C2-C5-O6-C7 -169°; C5-O6-C7-C8 -166°; C7-C8-C9-C10 -2° | 1.17 |

## FC(F)(F)O/C=C/OCC1CCC1

| conformer | shape | relative energy (kcal/mol) |
| --- | --- | --- |
| 1 | F1-C2-O5-C6 60°; C2-O5-C6-C7 -178°; C6-C7-O8-C9 0°; C7-O8-C9-C10 -180°; O8-C9-C10-C11 53° | 0.00 |
| 2 | F1-C2-O5-C6 180°; C2-O5-C6-C7 180°; C6-C7-O8-C9 0°; C7-O8-C9-C10 180°; O8-C9-C10-C11 -69° | 0.10 |
| 3 | F1-C2-O5-C6 176°; C2-O5-C6-C7 120°; C6-C7-O8-C9 3°; C7-O8-C9-C10 78°; O8-C9-C10-C11 69° | 0.30 |
| 4 | F1-C2-O5-C6 180°; C2-O5-C6-C7 -180°; C6-C7-O8-C9 0°; C7-O8-C9-C10 -180°; O8-C9-C10-C11 -72° | 0.46 |
| 5 | F1-C2-O5-C6 -179°; C2-O5-C6-C7 176°; C6-C7-O8-C9 1°; C7-O8-C9-C10 179°; O8-C9-C10-C11 51° | 0.82 |

## FC(F)(F)O/C=C\OCc1ccccc1

| conformer | shape | relative energy (kcal/mol) |
| --- | --- | --- |
| 1 | F1-C2-O5-C6 -62°; C2-O5-C6-C7 -144°; C6-C7-O8-C9 9°; C7-O8-C9-C10 68°; O8-C9-C10-C11 29° | 0.00 |
| 2 | F1-C2-O5-C6 60°; C2-O5-C6-C7 -167°; C6-C7-O8-C9 165°; C7-O8-C9-C10 -67°; O8-C9-C10-C11 139° | 0.19 |
| 3 | F1-C2-O5-C6 60°; C2-O5-C6-C7 -167°; C6-C7-O8-C9 -174°; C7-O8-C9-C10 66°; O8-C9-C10-C11 45° | 0.22 |
| 4 | F1-C2-O5-C6 -61°; C2-O5-C6-C7 -154°; C6-C7-O8-C9 168°; C7-O8-C9-C10 64°; O8-C9-C10-C11 45° | 0.26 |